## Enthalpies of homolysis of CC(=O)C(CN)NC(=O)c1ccccc1 (calculated, isolated molecules, 298.15 K, from a machine-learned potential, ±0.6 kcal/mol)

| bond | radicals formed | enthalpy of homolysis (kcal/mol) |
| --- | --- | --- |
| C-H | CC(=O)C(CN)NC(=O)c1cc[c]cc1 + [H] (hydrogen atom) | 112.8 |
| C-H | CC(=O)C(CN)NC(=O)c1c[c]ccc1 + [H] (hydrogen atom) | 112.7 |
| C-H | CC(=O)C(CN)NC(=O)c1[c]cccc1 + [H] (hydrogen atom) | 111.0 |
| N-H | CC(=O)C(CN)[N]C(=O)c1ccccc1 + [H] (hydrogen atom) | 109.2 |
| C-C | CC(=O)C(CN)N[C]=O + [c]1ccccc1 (phenyl radical) | 102.0 |
| N-H | CC(=O)C(C[NH])NC(=O)c1ccccc1 + [H] (hydrogen atom) | 101.1 |
| C-N | CC(=O)C([NH])CN + O=[C]c1ccccc1 | 98.5 |
| C-H | [CH2]C(=O)C(CN)NC(=O)c1ccccc1 + [H] (hydrogen atom) | 95.6 |
| C-H | CC(=O)C([CH]N)NC(=O)c1ccccc1 + [H] (hydrogen atom) | 91.4 |
| C-N | CC(=O)[CH]CN + [NH]C(=O)c1ccccc1 | 90.6 |
| C-N | [CH2]C(NC(=O)c1ccccc1)C(C)=O + [NH2] (amino radical) | 88.7 |
| C-C | [CH3] (methyl radical) + NCC([C]=O)NC(=O)c1ccccc1 | 86.8 |
| C-H | CC(=O)[C](CN)NC(=O)c1ccccc1 + [H] (hydrogen atom) | 83.2 |
| C-C | C[C]=O (acetyl radical) + NC[CH]NC(=O)c1ccccc1 | 77.4 |
| C-C | CC(=O)[CH]NC(=O)c1ccccc1 + [CH2]N | 66.1 |